**Conformers, calculated (gas phase, atoms numbered as in the SMILES, hydrogens last, ±0.1 kcal/mol)**

**C=C[C@H]1C[C@H]1O**

{"conformer": "1", "shape": "C1-C2-C3-C4 147°; C4-C5-O6-H14 144°", "delta_e_kcal_per_mol": 0.00}
{"conformer": "2", "shape": "C1-C2-C3-C4 141°; C4-C5-O6-H14 -74°", "delta_e_kcal_per_mol": 0.68}
{"conformer": "3", "shape": "C1-C2-C3-C4 -7°; C4-C5-O6-H14 70°", "delta_e_kcal_per_mol": 0.95}

14
C=C[C@H]1C[C@H]1O conformer 1, 0.00 kcal/mol
C 1.984 0.176 1.240
C 0.800 -0.235 0.782
C 0.220 0.194 -0.500
C -0.651 -0.774 -1.281
C -1.275 0.393 -0.614
O -2.089 0.103 0.484
H 2.366 -0.170 2.189
H 2.599 0.862 0.673
H 0.207 -0.923 1.372
H 0.829 0.875 -1.080
H -0.831 -1.730 -0.813
H -0.574 -0.784 -2.357
H -1.616 1.214 -1.232
H -1.970 0.798 1.135

14
C=C[C@H]1C[C@H]1O conformer 2, 0.68 kcal/mol
C -1.328 -1.434 1.438
C -0.337 -0.915 0.713
C -0.411 0.397 0.049
C 0.822 1.289 0.030
C 0.343 0.635 -1.225
O 1.056 -0.453 -1.737
H -2.262 -0.907 1.577
H -1.227 -2.401 1.908
H 0.583 -1.469 0.581
H -1.364 0.902 0.131
H 0.690 2.352 0.153
H 1.711 0.869 0.477
H -0.142 1.252 -1.971
H 1.866 -0.117 -2.124

14
C=C[C@H]1C[C@H]1O conformer 3, 0.95 kcal/mol
C -1.340 1.219 0.571
C -0.943 0.693 -0.592
C 0.346 0.028 -0.861
C 1.472 -0.001 0.151
C 0.683 -1.241 -0.095
O -0.186 -1.722 0.878
H -2.328 1.642 0.675
H -0.690 1.266 1.435
H -1.643 0.694 -1.419
H 0.641 0.023 -1.901
H 2.481 0.066 -0.228
H 1.299 0.493 1.096
H 1.140 -2.047 -0.650
H -0.932 -1.113 0.939

**C=C[C@H]1C[C@H]1OC**

{"conformer": "1", "shape": "C1-C2-C3-C4 144°; C4-C5-O6-C7 154°", "delta_e_kcal_per_mol": 0.00}
{"conformer": "2", "shape": "C1-C2-C3-C4 142°; C4-C5-O6-C7 -82°", "delta_e_kcal_per_mol": 0.86}

17
C=C[C@H]1C[C@H]1OC conformer 1, 0.00 kcal/mol
C 0.770 2.440 0.268
C 0.191 1.351 -0.240
C -0.714 0.471 0.516
C -1.892 -0.164 -0.209
C -0.750 -1.011 0.205
O 0.053 -1.505 -0.814
C 1.365 -1.768 -0.349
H 1.427 3.055 -0.329
H 0.597 2.743 1.292
H 0.381 1.070 -1.269
H -0.874 0.745 1.550
H -2.829 -0.257 0.318
H -1.965 0.043 -1.266
H -0.879 -1.687 1.045
H 1.833 -0.859 0.034
H 1.353 -2.522 0.443
H 1.933 -2.144 -1.194

17
C=C[C@H]1C[C@H]1OC conformer 2, 0.86 kcal/mol
C -1.979 -2.252 0.261
C -1.088 -1.273 0.423
C -0.951 -0.137 -0.504
C -0.664 1.250 0.053
C 0.386 0.505 -0.708
O 1.455 -0.036 -0.003
C 2.448 0.939 0.247
H -2.047 -3.069 0.964
H -2.658 -2.260 -0.581
H -0.411 -1.290 1.267
H -1.589 -0.178 -1.377
H -1.151 2.099 -0.403
H -0.525 1.305 1.123
H 0.635 0.843 -1.709
H 2.046 1.764 0.839
H 2.847 1.339 -0.689
H 3.246 0.450 0.797

**C=C[C@H]1C[C@H]1OC(C)=O**

{"conformer": "1", "shape": "C1-C2-C3-C4 149°; C4-C5-O6-C7 163°; C5-O6-C7-C8 -178°", "delta_e_kcal_per_mol": 0.00}
{"conformer": "2", "shape": "C1-C2-C3-C4 8°; C4-C5-O6-C7 150°; C5-O6-C7-C8 -176°", "delta_e_kcal_per_mol": 0.46}
{"conformer": "3", "shape": "C1-C2-C3-C4 144°; C4-C5-O6-C7 -96°; C5-O6-C7-C8 178°", "delta_e_kcal_per_mol": 0.49}
{"conformer": "4", "shape": "C1-C2-C3-C4 27°; C4-C5-O6-C7 -90°; C5-O6-C7-C8 178°", "delta_e_kcal_per_mol": 1.78}
{"conformer": "5", "shape": "C1-C2-C3-C4 149°; C4-C5-O6-C7 152°; C5-O6-C7-C8 4°", "delta_e_kcal_per_mol": 4.65}

19
C=C[C@H]1C[C@H]1OC(C)=O conformer 1, 0.00 kcal/mol
C -2.230 -1.087 1.404
C -0.970 -0.701 1.207
C -0.523 0.700 1.270
C 0.891 1.004 1.742
C 0.532 1.190 0.317
O 1.103 0.255 -0.571
C 0.511 0.201 -1.789
C 1.155 -0.849 -2.642
O -0.395 0.918 -2.115
H -2.512 -2.128 1.349
H -3.009 -0.369 1.624
H -0.210 -1.442 0.985
H -1.288 1.421 1.521
H 1.508 0.148 1.973
H 1.059 1.879 2.349
H 0.427 2.179 -0.101
H 0.667 -0.875 -3.609
H 1.072 -1.818 -2.154
H 2.213 -0.627 -2.760

19
C=C[C@H]1C[C@H]1OC(C)=O conformer 2, 0.46 kcal/mol
C -1.460 0.451 -1.715
C -0.326 1.049 -1.350
C -0.053 1.670 -0.035
C -0.993 1.540 1.139
C 0.301 0.807 1.148
O 0.180 -0.588 1.007
C 1.224 -1.184 0.385
C 0.966 -2.648 0.206
O 2.208 -0.591 0.031
H -2.316 0.398 -1.057
H -1.558 0.002 -2.692
H 0.502 1.079 -2.049
H 0.519 2.587 -0.083
H -1.873 0.930 1.005
H -1.110 2.386 1.797
H 1.114 1.112 1.788
H 0.149 -2.777 -0.502
H 1.861 -3.129 -0.172
H 0.661 -3.094 1.149

19
C=C[C@H]1C[C@H]1OC(C)=O conformer 3, 0.49 kcal/mol
C 3.006 1.165 0.640
C 1.727 0.978 0.316
C 0.674 0.670 1.299
C -0.720 1.250 1.102
C -0.482 -0.206 0.927
O -0.460 -0.715 -0.390
C -1.633 -1.244 -0.808
C -1.524 -1.722 -2.224
O -2.614 -1.308 -0.117
H 3.344 1.091 1.665
H 3.745 1.398 -0.113
H 1.417 1.051 -0.719
H 1.014 0.574 2.321
H -1.275 1.582 1.965
H -0.867 1.823 0.198
H -0.879 -0.900 1.651
H -1.393 -0.866 -2.884
H -0.654 -2.364 -2.337
H -2.428 -2.256 -2.493

19
C=C[C@H]1C[C@H]1OC(C)=O conformer 4, 1.78 kcal/mol
C 2.036 -0.310 1.826
C 0.958 0.471 1.865
C 0.589 1.465 0.829
C 1.029 1.307 -0.606
C -0.405 1.121 -0.237
O -0.906 -0.196 -0.191
C -1.432 -0.642 -1.354
C -1.892 -2.062 -1.215
O -1.504 0.028 -2.350
H 2.243 -1.012 2.620
H 2.736 -0.266 1.003
H 0.286 0.402 2.713
H 0.503 2.482 1.193
H 1.302 2.182 -1.174
H 1.570 0.405 -0.850
H -1.135 1.851 -0.550
H -2.531 -2.163 -0.341
H -2.423 -2.358 -2.112
H -1.026 -2.704 -1.068

**C=C[C@H]1C[C@@H]1OC(C)=O**

{"conformer": "1", "shape": "C1-C2-C3-C4 18°; C4-C5-O6-C7 -155°; C5-O6-C7-C8 -180°", "delta_e_kcal_per_mol": 0.00}
{"conformer": "2", "shape": "C1-C2-C3-C4 -105°; C4-C5-O6-C7 -163°; C5-O6-C7-C8 178°", "delta_e_kcal_per_mol": 0.46}
{"conformer": "3", "shape": "C1-C2-C3-C4 17°; C4-C5-O6-C7 90°; C5-O6-C7-C8 -179°", "delta_e_kcal_per_mol": 0.54}
{"conformer": "4", "shape": "C1-C2-C3-C4 17°; C4-C5-O6-C7 93°; C5-O6-C7-C8 -178°", "delta_e_kcal_per_mol": 0.56}
{"conformer": "5", "shape": "C1-C2-C3-C4 -91°; C4-C5-O6-C7 90°; C5-O6-C7-C8 -179°", "delta_e_kcal_per_mol": 1.05}

19
C=C[C@H]1C[C@@H]1OC(C)=O conformer 1, 0.00 kcal/mol
C -1.009 1.616 -2.744
C -1.209 1.251 -1.479
C -0.753 -0.021 -0.878
C 0.323 -0.871 -1.513
C 0.620 -0.090 -0.283
O 0.808 -0.855 0.887
C 0.552 -0.193 2.039
C 0.782 -1.082 3.223
O 0.194 0.954 2.077
H -1.346 2.576 -3.107
H -0.511 0.966 -3.451
H -1.720 1.928 -0.803
H -1.497 -0.568 -0.313
H 0.773 -0.543 -2.436
H 0.232 -1.940 -1.393
H 1.241 0.792 -0.338
H 1.801 -1.463 3.203
H 0.608 -0.521 4.134
H 0.110 -1.936 3.175

19
C=C[C@H]1C[C@@H]1OC(C)=O conformer 2, 0.46 kcal/mol
C -1.932 1.864 0.948
C -1.067 1.280 1.776
C -0.055 0.283 1.350
C -0.249 -1.194 1.645
C -0.356 -0.679 0.254
O 0.697 -1.051 -0.611
C 0.788 -0.301 -1.732
C 1.954 -0.732 -2.568
O 0.022 0.588 -1.997
H -2.651 2.583 1.311
H -1.925 1.643 -0.112
H -1.078 1.533 2.831
H 0.977 0.605 1.397
H -1.164 -1.498 2.131
H 0.631 -1.768 1.890
H -1.320 -0.636 -0.228
H 1.911 -1.805 -2.743
H 1.942 -0.193 -3.508
H 2.878 -0.521 -2.033

19
C=C[C@H]1C[C@@H]1OC(C)=O conformer 3, 0.54 kcal/mol
C 2.842 1.952 0.512
C 2.493 0.759 0.034
C 1.302 -0.013 0.457
C 0.153 0.631 1.196
C -0.006 0.217 -0.227
O -0.757 -0.948 -0.497
C -2.082 -0.735 -0.677
C -2.797 -2.028 -0.929
O -2.587 0.354 -0.643
H 3.715 2.467 0.140
H 2.269 2.441 1.287
H 3.104 0.298 -0.734
H 1.481 -1.051 0.704
H -0.350 0.028 1.936
H 0.189 1.689 1.404
H -0.082 0.978 -0.988
H -2.411 -2.489 -1.835
H -2.617 -2.715 -0.106
H -3.859 -1.836 -1.033

19
C=C[C@H]1C[C@@H]1OC(C)=O conformer 4, 0.56 kcal/mol
C -0.463 0.611 3.397
C 0.260 1.049 2.367
C 0.656 0.236 1.196
C -0.024 -1.071 0.861
C -0.265 0.139 0.025
O 0.360 0.205 -1.240
C -0.389 -0.265 -2.264
C 0.377 -0.209 -3.552
O -1.510 -0.675 -2.131
H -0.734 1.272 4.207
H -0.797 -0.415 3.460
H 0.584 2.084 2.353
H 1.701 0.293 0.918
H -0.836 -1.415 1.483
H 0.593 -1.844 0.430
H -1.230 0.621 0.067
H 1.124 -1.001 -3.551
H -0.304 -0.356 -4.382
H 0.898 0.740 -3.643

**C=C[C@H]1C[C@H]1c1ccc(F)cc1**

{"conformer": "1", "shape": "C1-C2-C3-C4 147°; C4-C5-C6-C7 143°", "delta_e_kcal_per_mol": 0.00}
{"conformer": "2", "shape": "C1-C2-C3-C4 18°; C4-C5-C6-C7 -29°", "delta_e_kcal_per_mol": 1.41}

**C=C[C@H]1C[C@H]1c1cccs1**

{"conformer": "1", "shape": "C1-C2-C3-C4 147°; C4-C5-C6-C7 132°", "delta_e_kcal_per_mol": 0.00}
{"conformer": "2", "shape": "C1-C2-C3-C4 16°; C4-C5-C6-C7 -22°", "delta_e_kcal_per_mol": 0.72}